Dissociation curves, calculated (isolated molecules, molecules kept rigid in the shapes that they have in contact, zero with the same shapes far apart, ±0.4 kJ/mol)

C[P@@H]Br and CN, P···N

distance (Å): energy (kJ/mol)
2.39: -14
2.59: -22
2.79: -24
2.99: -23
3.19: -21
3.49: -16
3.79: -13
4.29: -8
4.79: -5
5.79: -2
6.79: -1
8.79: 0

C[NH3+] and Oc1ccccn1, H···N

1.28: -92
1.48: -137
1.68: -146
1.88: -141
2.08: -129
2.38: -109
2.68: -90
3.18: -67
3.68: -51
4.68: -32
5.68: -22
7.68: -12